Conformers (computed, isolated molecules, atoms numbered as in the SMILES, hydrogens last, from a machine-learned potential, ±0.1 kcal/mol):

**O=[N+]([O-])[C@H]1CCC[C@@H](O)C1**

{"conformer": "1", "shape": "O1-N2-C4-C5 123°; C7-C8-O9-H19 -177°; N2 on C4 equatorial; O9 on C8 equatorial", "energy_above_the_lowest_kcal_per_mol": 0.00}
{"conformer": "2", "shape": "O1-N2-C4-C5 -59°; C7-C8-O9-H19 -59°; N2 on C4 equatorial; O9 on C8 equatorial", "energy_above_the_lowest_kcal_per_mol": 0.01}
{"conformer": "3", "shape": "O1-N2-C4-C5 -167°; C7-C8-O9-H19 169°; N2 on C4 axial; O9 on C8 axial", "energy_above_the_lowest_kcal_per_mol": 0.03}
{"conformer": "4", "shape": "O1-N2-C4-C5 79°; C7-C8-O9-H19 92°; N2 on C4 axial; O9 on C8 axial; hydrogen bond O9-H···O3 1.87 Å", "energy_above_the_lowest_kcal_per_mol": 0.62}
{"conformer": "5", "shape": "O1-N2-C4-C5 180°; C7-C8-O9-H19 -52°; N2 on C4 axial; O9 on C8 axial", "energy_above_the_lowest_kcal_per_mol": 1.26}

**O=[N+]([O-])NC1CCCCC1**

{"conformer": "1", "shape": "O1-N2-N4-C5 -29°; N2-N4-C5-C6 -64°; N4 on C5 equatorial", "energy_above_the_lowest_kcal_per_mol": 0.00}
{"conformer": "2", "shape": "O1-N2-N4-C5 -28°; N2-N4-C5-C6 174°; N4 on C5 axial", "energy_above_the_lowest_kcal_per_mol": 1.00}
{"conformer": "3", "shape": "O1-N2-N4-C5 24°; N2-N4-C5-C6 -87°; N4 on C5 axial", "energy_above_the_lowest_kcal_per_mol": 1.32}
{"conformer": "4", "shape": "O1-N2-N4-C5 153°; N2-N4-C5-C6 79°; N4 on C5 equatorial", "energy_above_the_lowest_kcal_per_mol": 2.22}
{"conformer": "5", "shape": "O1-N2-N4-C5 -155°; N2-N4-C5-C6 -173°", "energy_above_the_lowest_kcal_per_mol": 6.01}

**O[C@H]1CCC[C@@H](Cc2ccccc2)C1**

{"conformer": "1", "shape": "H15-O1-C2-C3 -177°; C5-C6-C7-C8 -177°; C6-C7-C8-C9 72°; O1 on C2 equatorial; C7 on C6 equatorial", "energy_above_the_lowest_kcal_per_mol": 0.00}
{"conformer": "2", "shape": "H15-O1-C2-C3 55°; C5-C6-C7-C8 -63°; C6-C7-C8-C9 -74°; O1 on C2 equatorial; C7 on C6 equatorial", "energy_above_the_lowest_kcal_per_mol": 0.15}
{"conformer": "3", "shape": "H15-O1-C2-C3 -177°; C5-C6-C7-C8 -64°; C6-C7-C8-C9 -74°; O1 on C2 equatorial; C7 on C6 equatorial", "energy_above_the_lowest_kcal_per_mol": 0.21}
{"conformer": "4", "shape": "H15-O1-C2-C3 56°; C5-C6-C7-C8 62°; C6-C7-C8-C9 -91°; O1 on C2 equatorial; C7 on C6 equatorial", "energy_above_the_lowest_kcal_per_mol": 0.81}
{"conformer": "5", "shape": "H15-O1-C2-C3 -177°; C5-C6-C7-C8 63°; C6-C7-C8-C9 -90°; O1 on C2 equatorial; C7 on C6 equatorial", "energy_above_the_lowest_kcal_per_mol": 0.89}

**O[C@H]1CCC[C@H](F)C1**

{"conformer": "1", "shape": "H9-O1-C2-C3 61°; O1 on C2 equatorial; F7 on C6 axial", "energy_above_the_lowest_kcal_per_mol": 0.00}
{"conformer": "2", "shape": "H9-O1-C2-C3 61°; O1 on C2 axial; F7 on C6 equatorial", "energy_above_the_lowest_kcal_per_mol": 0.26}
{"conformer": "3", "shape": "H9-O1-C2-C3 -53°; O1 on C2 axial; F7 on C6 equatorial", "energy_above_the_lowest_kcal_per_mol": 1.73}
{"conformer": "4", "shape": "H9-O1-C2-C3 57°", "energy_above_the_lowest_kcal_per_mol": 5.07}
{"conformer": "5", "shape": "H9-O1-C2-C3 52°", "energy_above_the_lowest_kcal_per_mol": 6.56}

**O[C@H]1CCC[C@H](O)C1**

{"conformer": "1", "shape": "H9-O1-C2-C3 180°; C5-C6-O7-H18 60°; O1 on C2 axial; O7 on C6 equatorial", "energy_above_the_lowest_kcal_per_mol": 0.00}
{"conformer": "2", "shape": "H9-O1-C2-C3 61°; C5-C6-O7-H18 63°; O1 on C2 axial; O7 on C6 equatorial", "energy_above_the_lowest_kcal_per_mol": 0.13}
{"conformer": "3", "shape": "H9-O1-C2-C3 -54°; C5-C6-O7-H18 -178°; O1 on C2 axial; O7 on C6 equatorial", "energy_above_the_lowest_kcal_per_mol": 1.12}
{"conformer": "4", "shape": "H9-O1-C2-C3 51°; C5-C6-O7-H18 174°", "energy_above_the_lowest_kcal_per_mol": 5.88}
{"conformer": "5", "shape": "H9-O1-C2-C3 -180°; C5-C6-O7-H18 180°", "energy_above_the_lowest_kcal_per_mol": 6.73}

**O[C@H]1CCC[C@H](S)C1**

{"conformer": "1", "shape": "H9-O1-C2-C3 178°; C5-C6-S7-H18 -62°; O1 on C2 axial; S7 on C6 equatorial", "energy_above_the_lowest_kcal_per_mol": 0.00}
{"conformer": "2", "shape": "H9-O1-C2-C3 59°; C5-C6-S7-H18 -63°; O1 on C2 axial; S7 on C6 equatorial", "energy_above_the_lowest_kcal_per_mol": 0.05}
{"conformer": "3", "shape": "H9-O1-C2-C3 59°; C5-C6-S7-H18 178°; O1 on C2 axial; S7 on C6 equatorial", "energy_above_the_lowest_kcal_per_mol": 0.29}
{"conformer": "4", "shape": "H9-O1-C2-C3 61°; C5-C6-S7-H18 63°; O1 on C2 equatorial; S7 on C6 axial", "energy_above_the_lowest_kcal_per_mol": 1.10}
{"conformer": "5", "shape": "H9-O1-C2-C3 61°; C5-C6-S7-H18 175°; O1 on C2 equatorial; S7 on C6 axial", "energy_above_the_lowest_kcal_per_mol": 1.15}